**Geometry, computed (isolated molecules, Å, at the energy minimum)**

35
C10H18N2O5
H 3.14 0.81 -0.76
H 0.02 1.93 0.78
H 3.66 -2.01 0.13
N -1.86 1.23 0.13
H -3.49 1.41 1.43
N 1.57 -1.32 -1.19
C 0.33 0.93 -1.14
C -0.42 1.11 0.19
H -3.32 2.46 -0.70
O -1.06 -1.68 -0.77
H -2.99 -2.41 -0.60
C 1.23 -0.08 -0.42
H -2.03 2.25 2.00
H 4.04 0.34 1.58
C 0.15 -0.25 0.68
H -2.13 0.47 2.07
H -0.30 0.43 -1.88
H -2.06 -2.87 -2.05
C -2.24 2.39 -0.66
C -2.40 1.35 1.48
H 0.83 1.79 -1.58
O 1.74 -2.35 -0.54
O 4.20 -1.26 0.38
C -0.85 -1.37 0.51
C 2.53 0.53 0.10
C 3.37 -0.32 1.04
O 1.69 -1.22 -2.39
O -1.42 -1.89 1.44
H -1.85 2.29 -1.67
H 2.73 -0.82 1.78
H -1.71 -3.63 -0.47
H 2.25 1.45 0.61
H 0.51 -0.29 1.71
C -2.02 -2.72 -0.98
H -1.85 3.33 -0.23
SMILES: COC(=O)[C@@H]1[C@H](N(C)C)C[C@]1(CCO)[N+](=O)[O-]

36
C12H15ClF3NO4
H 0.05 -1.38 -1.01
H 3.95 -2.28 0.77
H -3.81 -1.85 0.75
H 2.39 2.02 -2.82
F -3.14 1.94 2.97
F -1.07 2.13 2.40
O -2.32 0.43 1.68
O 2.20 -2.31 -0.34
H 3.96 -3.21 -0.75
H 2.42 4.33 -1.86
N 0.35 1.35 -0.29
O 1.54 -2.13 1.80
Cl -2.40 0.23 -0.95
F -2.62 2.53 0.97
H 0.65 3.68 -3.53
H -3.68 -3.56 0.29
H 1.59 0.17 -1.46
C 1.18 1.16 -1.24
C -0.06 0.23 0.49
C -1.57 -0.06 0.59
C -1.20 -1.56 0.75
H 3.14 -3.85 0.70
C 0.14 -1.26 0.06
H -0.41 3.11 -2.15
C -3.19 -2.75 0.80
H 0.31 0.35 1.51
H 1.32 3.76 -0.51
H -1.05 -1.75 1.82
C -2.28 1.75 1.98
C 1.63 3.67 -1.54
C 0.58 3.29 -2.53
C 1.35 -1.95 0.62
O -1.95 -2.54 0.14
C 3.39 -2.95 0.13
H -3.02 -3.01 1.85
C 1.62 2.27 -2.10
SMILES: COC(=O)[C@@H]1[C@@H](/N=C/C2CC2)[C@](Cl)(OC(F)(F)F)[C@H]1OC

36
C12H15ClF3NO4
H 1.06 4.57 0.34
H -0.28 3.14 2.74
F 1.64 -0.10 -4.03
C 1.51 1.92 0.08
N 1.65 0.82 -0.54
H -1.58 -4.01 -1.65
H 1.08 -1.40 0.92
F 0.03 1.07 -3.25
H 1.51 3.25 2.42
C 0.58 -1.23 -1.64
H -0.73 4.46 0.65
H -1.56 0.76 3.60
F -0.32 -0.29 -4.87
H -0.85 -0.48 4.66
H -2.26 -0.86 3.64
H -0.63 1.99 0.58
C 0.35 -0.13 -3.75
H -1.36 -1.79 -0.90
H 0.05 -3.95 -2.35
O -1.93 -0.14 1.17
Cl 2.19 -1.93 -1.72
O -0.09 -3.33 -0.37
C -0.52 -4.16 -1.44
O -0.41 -0.72 2.71
C 0.17 -1.03 0.45
C -0.85 -0.58 1.46
C -0.31 -2.00 -0.63
C -1.34 -0.29 3.72
C 0.51 3.23 2.01
O -0.01 -1.14 -2.92
C 0.31 2.51 0.70
C 0.49 -0.02 -0.68
H 2.42 2.53 0.18
C 0.24 4.02 0.78
H -0.35 -5.19 -1.13
H -0.42 0.52 -0.93
SMILES: COC(=O)[C@@H]1[C@@H](/N=C\C2CC2)[C@](Cl)(OC(F)(F)F)[C@H]1OC

35
C12H12N6O4S
N 2.66 1.83 -0.03
S -3.15 2.30 -1.43
H -4.30 3.29 0.18
C 0.46 2.50 0.62
C -1.54 -3.12 0.33
H -2.31 -3.47 1.01
H -1.57 -3.67 -0.60
C -1.00 -1.14 -0.76
H 4.75 -3.36 0.22
N 1.18 0.21 0.94
H 4.52 1.19 -0.64
H -2.65 3.68 0.21
H -0.73 0.82 -1.66
C 2.13 -0.74 0.78
O -2.05 2.75 -2.22
C -1.40 1.10 0.42
C 3.36 -0.43 0.18
C -1.25 0.32 -0.86
N 1.84 -2.00 1.21
N 4.33 -1.37 -0.03
C 2.78 -2.88 1.00
H -0.56 -3.22 0.79
H 0.88 3.50 0.69
N -3.47 3.48 -0.36
C 1.48 1.42 0.52
H -1.42 0.50 1.33
C 4.02 -2.58 0.37
H -3.39 0.27 -0.16
C 3.57 0.91 -0.20
H 2.58 -3.90 1.32
O -0.12 -1.71 -1.36
O -4.39 1.92 -2.02
C -2.59 0.93 -0.47
O -1.82 -1.74 0.11
N -0.81 2.39 0.57
SMILES: COC(=O)[C@@H]1[C@@H](/N=C\c2ncc3nccnc3n2)[C@H]1S(N)(=O)=O